Conformers of CC(=O)C[SiH2]N(C)C (calculated, gas phase, atoms numbered as in the SMILES, hydrogens last, ±0.4 kJ/mol)

conformer,shape,ΔE (kJ/mol)
1,C1-C2-C4-Si5 -94°; C2-C4-Si5-N6 -59°; C4-Si5-N6-C7 82°,0.0
2,C1-C2-C4-Si5 -74°; C2-C4-Si5-N6 -40°; C4-Si5-N6-C7 158°,2.4
3,C1-C2-C4-Si5 -93°; C2-C4-Si5-N6 54°; C4-Si5-N6-C7 -87°,2.4
4,C1-C2-C4-Si5 -88°; C2-C4-Si5-N6 -88°; C4-Si5-N6-C7 51°,4.4
5,C1-C2-C4-Si5 -90°; C2-C4-Si5-N6 62°; C4-Si5-N6-C7 61°,4.5